**Conformers (computed, isolated molecules, atoms numbered as in the SMILES, hydrogens last, from a machine-learned potential, ±0.4 kJ/mol)**

C[C@@H]1CC[C@@H](C[C@](N)(C#N)Cc2ccnc3cnncc23)C[C@H]1C:

conformer	shape	ΔE (kJ/mol)
1	C4-C5-C6-C7 -122°; C5-C6-C7-N8 -56°; C6-C7-N8-H36 -56°; C6-C7-C11-C12 -176°; C7-C11-C12-C13 -87°; C1 on C2 equatorial; C6 on C5 equatorial; C24 on C23 equatorial	0.0
2	C4-C5-C6-C7 -100°; C5-C6-C7-N8 -62°; C6-C7-N8-H36 -56°; C6-C7-C11-C12 179°; C7-C11-C12-C13 86°; C1 on C2 equatorial; C6 on C5 equatorial; C24 on C23 equatorial	5.3
3	C4-C5-C6-C7 -109°; C5-C6-C7-N8 63°; C6-C7-N8-H36 -50°; C6-C7-C11-C12 -60°; C7-C11-C12-C13 91°; C1 on C2 equatorial; C6 on C5 equatorial; C24 on C23 equatorial	6.3
4	C4-C5-C6-C7 83°; C5-C6-C7-N8 80°; C6-C7-N8-H36 -53°; C6-C7-C11-C12 -50°; C7-C11-C12-C13 -78°; C1 on C2 equatorial; C6 on C5 equatorial; C24 on C23 equatorial	13.1
5	C4-C5-C6-C7 80°; C5-C6-C7-N8 -43°; C6-C7-N8-H36 -55°; C6-C7-C11-C12 66°; C7-C11-C12-C13 -88°; C1 on C2 equatorial; C6 on C5 equatorial; C24 on C23 equatorial	23.7

ClC[C@H]1CC[C@@H](c2ccc(Cl)cc2)CC1:

conformer	shape	ΔE (kJ/mol)
1	Cl1-C2-C3-C4 65°; C5-C6-C7-C8 61°; C2 on C3 axial; C7 on C6 equatorial	0.0
2	Cl1-C2-C3-C4 -65°; C5-C6-C7-C8 62°; C2 on C3 axial; C7 on C6 equatorial	10.5
3	Cl1-C2-C3-C4 171°; C5-C6-C7-C8 54°	18.7
4	Cl1-C2-C3-C4 -67°; C5-C6-C7-C8 54°	19.8
5	Cl1-C2-C3-C4 -66°; C5-C6-C7-C8 -120°	21.9

ClC[C@H]1CC[C@H](c2ccc(Cl)cc2)CC1:

conformer	shape	ΔE (kJ/mol)
1	Cl1-C2-C3-C4 65°; C5-C6-C7-C8 -62°; C2 on C3 equatorial; C7 on C6 equatorial	0.0
2	Cl1-C2-C3-C4 -63°; C5-C6-C7-C8 118°; C2 on C3 equatorial; C7 on C6 equatorial	1.0
3	Cl1-C2-C3-C4 170°; C5-C6-C7-C8 110°	28.4
4	Cl1-C2-C3-C4 58°; C5-C6-C7-C8 113°	29.5
5	Cl1-C2-C3-C4 -68°; C5-C6-C7-C8 128°	30.2

CS(=O)(=O)/C(O)=C/C(=O)Cc1ccc(F)cc1:

conformer	shape	ΔE (kJ/mol)
1	C1-S2-C5-O6 55°; S2-C5-O6-H21 177°; C5-C7-C8-O9 -2°; C7-C8-C10-C11 69°; C8-C10-C11-C12 70°; hydrogen bond O6-H···O9 1.68 Å	0.0
2	C1-S2-C5-O6 55°; S2-C5-O6-H21 178°; C5-C7-C8-O9 -2°; C7-C8-C10-C11 65°; C8-C10-C11-C12 -106°; hydrogen bond O6-H···O9 1.68 Å	0.1
3	C1-S2-C5-O6 53°; S2-C5-O6-H21 177°; C5-C7-C8-O9 -2°; C7-C8-C10-C11 -173°; C8-C10-C11-C12 107°; hydrogen bond O6-H···O9 1.68 Å	4.4

OCC[C@@H]1CSC[C@@H](F)C1:

conformer	shape	ΔE (kJ/mol)
1	H11-O1-C2-C3 -178°; O1-C2-C3-C4 -57°; C2-C3-C4-C5 -61°; C3 on C4 equatorial; F9 on C8 axial	0.0
2	H11-O1-C2-C3 -61°; O1-C2-C3-C4 -53°; C2-C3-C4-C5 -59°; C3 on C4 equatorial; F9 on C8 axial	0.9
3	H11-O1-C2-C3 -180°; O1-C2-C3-C4 175°; C2-C3-C4-C5 -170°; C3 on C4 equatorial; F9 on C8 axial	1.8
4	H11-O1-C2-C3 61°; O1-C2-C3-C4 53°; C2-C3-C4-C5 -179°; C3 on C4 equatorial; F9 on C8 axial	2.0
5	H11-O1-C2-C3 -178°; O1-C2-C3-C4 -81°; C2-C3-C4-C5 -176°; C3 on C4 equatorial; F9 on C8 axial	2.3

OCC[C@@H]1CSC[C@H](F)C1:

conformer	shape	ΔE (kJ/mol)
1	H11-O1-C2-C3 -178°; O1-C2-C3-C4 -56°; C2-C3-C4-C5 -60°; C3 on C4 equatorial; F9 on C8 equatorial	0.0
2	H11-O1-C2-C3 66°; O1-C2-C3-C4 54°; C2-C3-C4-C5 -175°; C3 on C4 equatorial; F9 on C8 equatorial	1.6
3	H11-O1-C2-C3 -72°; O1-C2-C3-C4 61°; C2-C3-C4-C5 -175°; C3 on C4 equatorial; F9 on C8 equatorial	3.3
4	H11-O1-C2-C3 179°; O1-C2-C3-C4 174°; C2-C3-C4-C5 -172°; C3 on C4 equatorial; F9 on C8 equatorial	3.3
5	H11-O1-C2-C3 -66°; O1-C2-C3-C4 -73°; C2-C3-C4-C5 -171°; C3 on C4 equatorial; F9 on C8 equatorial	6.2